Relaxed molecules: calculated positions (Å); atoms in the order of the SMILES, hydrogens last

atom x y z
N1 -2.129 -2.130 0.095
C2 -1.071 -1.666 0.123
C3 0.250 -1.024 0.081
O4 0.710 -0.857 1.398
C5 0.161 0.327 -0.638
O6 1.452 0.864 -0.675
C7 -0.773 1.277 0.086
O8 -0.386 2.367 0.428
H9 0.919 -1.665 -0.498
H10 1.534 -0.365 1.327
H11 -0.235 0.163 -1.647
H12 1.369 1.773 -0.349
H13 -1.801 0.936 0.270

Bonds of each atom but hydrogen, with their lengths:
N1: C2 1.156
C2: N1 1.156, C3 1.469
C3: C2 1.469, O4 1.405, C5 1.533, H9 1.093
O4: C3 1.405, H10 0.962
C5: C3 1.533, O6 1.399, C7 1.516, H11 1.096
O6: C5 1.399, H12 0.969
C7: C5 1.516, O8 1.206, H13 1.099
O8: C7 1.206

Double bond: C7=O8
Triple bond: N1#C2

C3 [C@H]: H9, O4, C5 anticlockwise seen from C2
C5 [C@H]: H11, O6, C7 anticlockwise seen from C3

SMILES: N#C[C@H](O)[C@H](O)C=O


atom x y z
O1 3.144 -0.724 1.522
S2 2.512 0.127 2.464
O3 2.848 0.149 3.827
O4 2.624 1.605 1.923
O5 0.952 -0.110 2.432
C6 0.322 -0.146 1.177
C7 -0.339 0.993 0.746
C8 -1.019 0.952 -0.465
C9 -1.039 -0.216 -1.227
C10 -1.769 -0.250 -2.545
O11 -2.994 0.461 -2.523
C12 -0.370 -1.345 -0.760
C13 0.322 -1.321 0.446
H14 2.876 1.567 0.992
H15 -0.321 1.883 1.358
H16 -1.550 1.824 -0.818
H17 -1.171 0.235 -3.316
H18 -1.917 -1.289 -2.852
H19 -3.562 0.053 -1.866
H20 -0.393 -2.259 -1.340
H21 0.844 -2.187 0.820

Bonds of each atom but hydrogen, with their lengths:
O1: S2 1.418
S2: O1 1.418, O3 1.404, O4 1.578, O5 1.578
O3: S2 1.404
O4: S2 1.578, H14 0.965
O5: S2 1.578, C6 1.405
C6: O5 1.405, C7 1.386, C13 1.384
C7: C6 1.386, C8 1.389, H15 1.080
C8: C7 1.389, C9 1.395, H16 1.080
C9: C8 1.395, C10 1.507, C12 1.393
C10: C9 1.507, O11 1.417, H17 1.090, H18 1.093
O11: C10 1.417, H19 0.960
C12: C9 1.393, C13 1.391, H20 1.083
C13: C6 1.384, C12 1.391, H21 1.078

Double bonds: O1=S2, S2=O3
Aromatic bonds: C6:C7, C6:C13, C7:C8, C8:C9, C9:C12, C12:C13

SMILES: O=S(=O)(O)Oc1ccc(CO)cc1


atom x y z
C1 -1.563 -1.707 -3.334
C2 -1.245 -0.650 -2.312
O3 -0.112 -0.277 -2.102
C4 -2.420 -0.082 -1.542
C5 -1.963 0.739 -0.356
C6 -1.178 -0.114 0.610
O7 -1.293 -1.317 0.673
N8 -0.355 0.621 1.479
C9 0.882 0.320 1.477
C10 1.850 0.970 2.358
C11 3.030 0.143 2.822
C12 3.239 1.216 1.810
H13 -1.829 -2.623 -2.806
H14 -0.701 -1.892 -3.966
H15 -2.423 -1.419 -3.938
H16 -3.009 0.524 -2.235
H17 -3.055 -0.910 -1.226
H18 -1.338 1.575 -0.667
H19 -2.814 1.156 0.186
H20 1.272 -0.445 0.796
H21 1.441 1.697 3.042
H22 3.070 -0.884 2.489
H23 3.371 0.312 3.831
H24 3.725 2.127 2.120
H25 3.422 0.921 0.788

Bonds of each atom but hydrogen, with their lengths:
C1: C2 1.504, H13 1.090, H14 1.085, H15 1.090
C2: C1 1.504, O3 1.211, C4 1.515
O3: C2 1.211
C4: C2 1.515, C5 1.513, H16 1.093, H17 1.090
C5: C4 1.513, C6 1.509, H18 1.089, H19 1.092
C6: C5 1.509, O7 1.210, N8 1.405
O7: C6 1.210
N8: C6 1.405, C9 1.273
C9: N8 1.273, C10 1.461, H20 1.096
C10: C9 1.461, C11 1.514, C12 1.513, H21 1.079
C11: C10 1.514, C12 1.490, H22 1.080, H23 1.078
C12: C10 1.513, C11 1.490, H24 1.078, H25 1.079

Double bonds: C2=O3, C6=O7, N8=C9

N8=C9 E: C6 and C10 on opposite sides

SMILES: CC(=O)CCC(=O)/N=C/C1CC1


atom x y z
N1 -3.278 0.089 -0.198
C2 -2.426 -0.935 0.048
O3 -2.669 -2.098 -0.201
C4 -1.125 -0.523 0.727
C5 -0.067 -1.624 0.805
C6 1.264 -0.865 0.850
C7 1.045 0.252 -0.153
O8 1.920 1.355 0.042
C9 2.516 1.824 -1.065
F10 3.253 2.863 -0.727
F11 3.314 0.907 -1.632
F12 1.645 2.199 -2.002
C13 -0.414 0.651 0.063
O14 -0.895 1.721 -0.212
H15 -4.103 -0.121 -0.730
H16 -2.927 1.033 -0.186
H17 -1.388 -0.167 1.728
H18 -0.133 -2.245 -0.088
H19 -0.210 -2.275 1.662
H20 2.124 -1.483 0.607
H21 1.425 -0.420 1.834
H22 1.132 -0.136 -1.172

Bonds of each atom but hydrogen, with their lengths:
N1: C2 1.355, H15 1.004, H16 1.007
C2: N1 1.355, O3 1.214, C4 1.524
O3: C2 1.214
C4: C2 1.524, C5 1.529, C13 1.525, H17 1.094
C5: C4 1.529, C6 1.533, H18 1.090, H19 1.086
C6: C5 1.533, C7 1.517, H20 1.087, H21 1.092
C7: C6 1.517, O8 1.421, C13 1.528, H22 1.094
O8: C7 1.421, C9 1.342
C9: O8 1.342, F10 1.318, F11 1.341, F12 1.333
F10: C9 1.318
F11: C9 1.341
F12: C9 1.333
C13: C4 1.525, C7 1.528, O14 1.205
O14: C13 1.205

Double bonds: C2=O3, C13=O14

C7 [C@H]: H22, O8, C13 anticlockwise seen from C6

SMILES: NC(=O)[C@H]1CC[C@H](OC(F)(F)F)C1=O


atom x y z
C1 -1.587 0.402 2.353
C2 -1.682 0.533 1.032
C3 -0.577 1.028 0.146
C4 -0.122 -0.051 -0.843
C5 0.531 -1.252 -0.161
C6 0.903 -2.309 -1.167
C7 0.457 -3.562 -1.125
C8 1.798 -0.819 0.544
O9 2.578 -0.001 0.125
O10 1.989 -1.478 1.701
C11 -1.019 2.248 -0.619
C12 -0.071 3.304 -0.962
O13 -1.022 3.480 0.096
H14 -2.414 0.038 2.944
H15 -0.675 0.661 2.876
H16 -2.610 0.266 0.533
H17 0.270 1.329 0.768
H18 -0.978 -0.408 -1.421
H19 0.592 0.383 -1.544
H20 -0.138 -1.685 0.581
H21 1.570 -1.991 -1.962
H22 -0.204 -3.895 -0.335
H23 0.739 -4.283 -1.877
H24 2.837 -1.175 2.050
H25 -1.885 2.113 -1.261
H26 -0.241 3.922 -1.834
H27 0.959 3.204 -0.637

Bonds of each atom but hydrogen, with their lengths:
C1: C2 1.331, H14 1.080, H15 1.083
C2: C1 1.331, C3 1.500, H16 1.087
C3: C2 1.500, C4 1.533, C11 1.506, H17 1.093
C4: C3 1.533, C5 1.528, H18 1.093, H19 1.091
C5: C4 1.528, C6 1.506, C8 1.513, H20 1.089
C6: C5 1.506, C7 1.331, H21 1.085
C7: C6 1.331, H22 1.083, H23 1.079
C8: C5 1.513, O9 1.205, O10 1.345
O9: C8 1.205
O10: C8 1.345, H24 0.966
C11: C3 1.506, C12 1.460, O13 1.424, H25 1.086
C12: C11 1.460, O13 1.433, H26 1.082, H27 1.085
O13: C11 1.424, C12 1.433

Double bonds: C1=C2, C6=C7, C8=O9

C3 [C@@H]: H17, C4, C11 clockwise seen from C2
C5 [C@@H]: H20, C6, C8 clockwise seen from C4

SMILES: C=C[C@@H](C[C@@H](C=C)C(=O)O)[C@@H]1CO1


atom x y z
C1 -2.155 -1.544 -0.834
S2 -0.744 -1.506 -1.894
O3 -0.676 -0.209 -2.507
O4 -0.750 -2.689 -2.706
C5 0.659 -1.652 -0.779
N6 0.869 -0.480 0.002
C7 0.319 -0.348 1.239
O8 -0.310 -1.243 1.781
C9 0.545 0.998 1.900
C10 0.342 2.200 0.980
N11 1.421 2.294 -0.009
H12 -3.015 -1.460 -1.494
H13 -2.110 -0.706 -0.146
H14 -2.166 -2.485 -0.294
H15 0.487 -2.514 -0.139
H16 1.496 -1.843 -1.450
H17 1.261 0.359 -0.418
H18 -0.145 1.045 2.739
H19 1.559 1.017 2.308
H20 0.252 3.098 1.595
H21 -0.595 2.087 0.435
H22 1.182 2.953 -0.737
H23 2.271 2.626 0.426

Bonds of each atom but hydrogen, with their lengths:
C1: S2 1.765, H12 1.087, H13 1.085, H14 1.085
S2: C1 1.765, O3 1.436, O4 1.435, C5 1.798
O3: S2 1.436
O4: S2 1.435
C5: S2 1.798, N6 1.424, H15 1.087, H16 1.090
N6: C5 1.424, C7 1.360, H17 1.017
C7: N6 1.360, O8 1.221, C9 1.516
O8: C7 1.221
C9: C7 1.516, C10 1.527, H18 1.087, H19 1.093
C10: C9 1.527, N11 1.467, H20 1.092, H21 1.090
N11: C10 1.467, H22 1.011, H23 1.011

Double bonds: S2=O3, S2=O4, C7=O8

SMILES: CS(=O)(=O)CNC(=O)CCN


atom x y z
C1 1.600 1.002 3.191
C2 1.501 0.211 1.969
C3 1.412 -0.451 0.965
C4 1.302 -1.225 -0.272
N5 2.188 -0.653 -1.292
C6 -0.169 -1.192 -0.721
O7 -0.984 -1.953 -0.236
N8 -0.442 -0.250 -1.652
C9 -1.782 0.061 -2.070
O10 -2.313 1.193 -1.435
C11 -2.533 0.988 -0.050
H12 2.481 1.640 3.165
H13 1.672 0.354 4.061
H14 0.723 1.637 3.308
H15 1.511 -2.274 -0.048
H16 2.395 -1.347 -1.999
H17 3.062 -0.378 -0.867
H18 0.334 0.326 -1.938
H19 -2.391 -0.823 -1.870
H20 -1.782 0.293 -3.131
H21 -3.026 1.880 0.323
H22 -3.167 0.115 0.118
H23 -1.592 0.844 0.486

Bonds of each atom but hydrogen, with their lengths:
C1: C2 1.459, H12 1.088, H13 1.087, H14 1.089
C2: C1 1.459, C3 1.206
C3: C2 1.206, C4 1.463
C4: C3 1.463, N5 1.467, C6 1.538, H15 1.093
N5: C4 1.467, H16 1.012, H17 1.010
C6: C4 1.538, O7 1.216, N8 1.352
O7: C6 1.216
N8: C6 1.352, C9 1.438, H18 1.008
C9: N8 1.438, O10 1.402, H19 1.092, H20 1.086
O10: C9 1.402, C11 1.417
C11: O10 1.417, H21 1.085, H22 1.092, H23 1.092

Double bond: C6=O7
Triple bond: C2#C3

C4 [C@H]: H15, N5, C6 anticlockwise seen from C3

SMILES: CC#C[C@H](N)C(=O)NCOC


atom x y z
C1 1.694 2.678 1.007
C2 1.085 1.379 1.266
C3 0.576 0.298 1.487
Si4 -0.238 -1.299 1.788
O5 -0.597 -2.023 0.362
C6 -1.290 -1.339 -0.663
C7 -0.295 -0.942 -1.750
C8 -0.966 -0.260 -2.854
N9 -1.528 0.280 -3.708
H10 1.350 3.410 1.735
H11 1.428 3.032 0.013
H12 2.778 2.611 1.070
H13 0.648 -2.223 2.501
H14 -1.468 -1.037 2.556
H15 -2.047 -2.007 -1.071
H16 -1.796 -0.447 -0.285
H17 0.460 -0.281 -1.327
H18 0.206 -1.832 -2.127

Bonds of each atom but hydrogen, with their lengths:
C1: C2 1.458, H10 1.088, H11 1.088, H12 1.088
C2: C1 1.458, C3 1.215
C3: C2 1.215, Si4 1.818
Si4: C3 1.818, O5 1.639, H13 1.465, H14 1.474
O5: Si4 1.639, C6 1.414
C6: O5 1.414, C7 1.526, H15 1.089, H16 1.093
C7: C6 1.526, C8 1.461, H17 1.089, H18 1.089
C8: C7 1.461, N9 1.156
N9: C8 1.156

Triple bonds: C2#C3, C8#N9

SMILES: CC#C[SiH2]OCCC#N